# Computed acidities of O=C1CCC(S)N1 (gas phase, 298.15 K, machine-learned potential, ±1.8 kJ/mol)

| ion formed | atom | deprotonation enthalpy (kJ/mol) |
| --- | --- | --- |
| O=C1CCC([S-])N1 | S | 1419.8 |
| O=C1CCC(S)[N-]1 | N | 1474.0 |
| O=C1[CH-]CC(S)N1 | C | 1535.8 |